## Bond lengths and angles (computed, gas phase, atoms numbered as in the SMILES, hydrogens last)

### CO[SiH2]OC(C)=O

| bond | length (Å) |
| --- | --- |
| C1-O2 | 1.422 |
| O2-Si3 | 1.613 |
| Si3-O4 | 1.681 |
| O4-C5 | 1.345 |
| C5-C6 | 1.496 |
| C5=O7 | 1.207 |

| angle | value (degrees) |
| --- | --- |
| C1-O2-Si3 | 126.0 |
| O2-Si3-O4 | 113.7 |
| Si3-O4-C5 | 118.5 |
| O4-C5-C6 | 112.8 |
| O4-C5-O7 | 121.9 |
| C6-C5-O7 | 125.3 |

### CO[SiH2]OCC#N

| bond | length (Å) |
| --- | --- |
| C1-O2 | 1.423 |
| O2-Si3 | 1.618 |
| Si3-O4 | 1.648 |
| O4-C5 | 1.404 |
| C5-C6 | 1.474 |
| C6#N7 | 1.156 |

| angle | value (degrees) |
| --- | --- |
| C1-O2-Si3 | 124.5 |
| O2-Si3-O4 | 112.8 |
| Si3-O4-C5 | 122.1 |
| O4-C5-C6 | 111.1 |
| C5-C6-N7 | 178.8 |

### CO[SiH2]OCCCl

| bond | length (Å) |
| --- | --- |
| C1-O2 | 1.422 |
| O2-Si3 | 1.626 |
| Si3-O4 | 1.636 |
| O4-C5 | 1.412 |
| C5-C6 | 1.506 |
| C6-Cl7 | 1.784 |

| angle | value (degrees) |
| --- | --- |
| C1-O2-Si3 | 122.6 |
| O2-Si3-O4 | 112.2 |
| Si3-O4-C5 | 122.6 |
| O4-C5-C6 | 109.6 |
| C5-C6-Cl7 | 111.4 |

### CO[SiH2]S

| bond | length (Å) |
| --- | --- |
| C1-O2 | 1.420 |
| O2-Si3 | 1.627 |
| Si3-S4 | 2.127 |

| angle | value (degrees) |
| --- | --- |
| C1-O2-Si3 | 122.5 |
| O2-Si3-S4 | 113.5 |

### CO[SiH2]c1ccc(F)cc1

| bond | length (Å) |
| --- | --- |
| C1-O2 | 1.418 |
| O2-Si3 | 1.636 |
| Si3-C4 | 1.859 |
| C4:C5 | 1.399 |
| C5:C6 | 1.391 |
| C6:C7 | 1.382 |
| C7-F8 | 1.342 |
| C7:C9 | 1.384 |
| C9:C10 | 1.389 |
| C10:C4 | 1.402 |

| angle | value (degrees) |
| --- | --- |
| C1-O2-Si3 | 121.4 |
| O2-Si3-C4 | 110.9 |
| Si3-C4-C5 | 121.4 |
| Si3-C4-C10 | 120.6 |
| C5-C4-C10 | 118.0 |
| C4-C5-C6 | 121.5 |
| C5-C6-C7 | 118.2 |
| C6-C7-F8 | 118.8 |
| C6-C7-C9 | 122.5 |
| F8-C7-C9 | 118.7 |
| C7-C9-C10 | 118.2 |
| C9-C10-C4 | 121.5 |

### CO[SiH2]c1ccccc1

| bond | length (Å) |
| --- | --- |
| C1-O2 | 1.418 |
| O2-Si3 | 1.637 |
| Si3-C4 | 1.860 |
| C4:C5 | 1.402 |
| C5:C6 | 1.389 |
| C6:C7 | 1.392 |
| C7:C8 | 1.390 |
| C8:C9 | 1.392 |
| C9:C4 | 1.399 |

| angle | value (degrees) |
| --- | --- |
| C1-O2-Si3 | 121.3 |
| O2-Si3-C4 | 111.0 |
| Si3-C4-C5 | 120.5 |
| Si3-C4-C9 | 121.4 |
| C5-C4-C9 | 118.1 |
| C4-C5-C6 | 121.0 |
| C5-C6-C7 | 119.9 |
| C6-C7-C8 | 119.9 |
| C7-C8-C9 | 119.9 |
| C8-C9-C4 | 121.1 |